Geometry and vibrations of CC(=O)Nc1ccc2nc(CO)[nH]c2c1, C10H11N3O2 (computed, isolated molecules, Å, at the energy minimum):

26
CC(=O)Nc1ccc2nc(CO)[nH]c2c1 C10H11N3O2
N -1.333 -1.401 1.214
H 1.845 2.208 -1.919
H 1.675 4.310 -2.460
O -2.399 -2.955 3.329
H 0.135 4.278 -3.331
C -0.383 -0.758 0.453
H -0.939 -4.345 2.753
C 0.593 4.305 -2.344
O -1.024 3.128 -1.041
N 0.959 2.082 -1.463
H -1.803 -2.622 4.003
C 0.783 0.836 -0.830
H 2.635 -2.022 -0.473
H -2.206 -1.036 1.551
C -0.364 0.512 -0.117
C 0.084 3.129 -1.544
H -2.334 -4.123 1.696
C 1.852 -0.079 -0.954
C 0.668 -1.680 0.346
H 0.274 5.217 -1.850
H -1.175 1.214 -0.026
N 0.367 -2.845 1.037
C 1.811 -1.331 -0.374
H 2.725 0.217 -1.521
C -0.824 -2.633 1.530
C -1.620 -3.605 2.336

Frequencies (harmonic, cm-1): 39, 44, 53, 61, 101, 130, 187, 226, 263, 298, 321, 335, 383, 410, 438, 486, 517, 523, 532, 609, 617, 647, 665, 676, 738, 771, 818, 824, 865, 892, 952, 970, 971, 982, 1011, 1026, 1057, 1078, 1149, 1173, 1198, 1236, 1245, 1269, 1311, 1329, 1364, 1377, 1407, 1410, 1458, 1477, 1484, 1498, 1506, 1536, 1565, 1594, 1642, 1680, 1752, 3056, 3064, 3114, 3133, 3160, 3168, 3212, 3251, 3646, 3665, 3837
Zero-point energy: 5.609 eV
Entropy at 298.15 K (vibrations below 60 cm^-1 counted as 60): 493.0 J/(mol K)
Rotational constants (GHz): 1.550, 0.282, 0.241